# Enthalpies of isomers (calculated, isolated molecules, 298.15 K)

## C7H13BO4 (±0.5 kcal/mol)

| isomer | ΔH relative to the lowest isomer listed (kcal/mol) |
| --- | --- |
| C=C[C@@H](CCO)O/C=C\B(O)O | 0.0 |
| C=CO[C@@H](/C=C/B(O)O)CCO | 3.2 |
| C=CO[C@@H](/C=C\COC)B(O)O | 15.1 |
| C=C[C@@H](O/C=C\COC)B(O)O | 18.3 |

## C17H27NO4 (±0.9 kcal/mol)

| isomer | ΔH relative to the lowest isomer listed (kcal/mol) |
| --- | --- |
| C=C(O[C@@H](C)[C@@]12CCCC[C@H]1[C@H](C=O)C[C@H](CN)C2)C(=O)O | 0.0 |
| CCO[C@@H]1[C@@H](CC)C[C@@]2(CN)O[C@@H](Oc3ccco3)CC[C@@H]12 | 21.5 |

## C6H13NO2Si (±0.5 kcal/mol)

| isomer | ΔH relative to the lowest isomer listed (kcal/mol) |
| --- | --- |
| C[Si](C)(C)O/C=C\C(N)=O | 0.0 |
| C[Si](C)(C)[C@@H]1C(=O)N[C@H]1O | 29.3 |
| C[Si](C)(C)/C=N/CC(=O)O | 32.0 |
| NC(=O)CO[SiH2]C1CCC1 | 38.4 |
| CC(=O)CCNC(=O)C[SiH3] | 43.0 |
| CC(=O)CC(=O)N(C)C[SiH3] | 56.9 |
| CC(=O)O/N=C\[Si](C)(C)C | 59.2 |
| CN(C)C(=O)CCC(=O)[SiH3] | 63.4 |
| CC(=O)OCN(C)/C=C/[SiH3] | 65.1 |
| CN(C)/C=C/C(=O)OC[SiH3] | 72.5 |
| CC(=O)O/C=C/N(C)C[SiH3] | 79.0 |
| CN(C)[C@@H](O)/C=C/C(=O)[SiH3] | 92.4 |

## C10H9F3O3S (±0.7 kcal/mol)

| isomer | ΔH relative to the lowest isomer listed (kcal/mol) |
| --- | --- |
| CS(=O)(=O)CC(=O)c1cccc(C(F)(F)F)c1 | 0.0 |
| CS(=O)(=O)CC(=O)c1ccc(C(F)(F)F)cc1 | 0.2 |
| CS(=O)(=O)c1cccc(C(=O)CC(F)(F)F)c1 | 0.5 |
| CS(=O)(=O)C(=O)Cc1ccc(C(F)(F)F)cc1 | 6.4 |
| O=C(COc1ccccc1)SCOC(F)(F)F | 7.9 |
| CS(=O)(=O)c1cccc(/C=C\OC(F)(F)F)c1 | 13.9 |
| FC(F)(F)OCOC(=S)COc1ccccc1 | 18.0 |
| CS(=O)(=O)[C@@H]1O[C@H]1c1ccc(C(F)(F)F)cc1 | 27.8 |